Calculated positions (Å), a relaxed molecule. Atoms in no particular order

{"atoms": ["C", "O", "C", "C", "H", "H", "H", "C", "C", "H", "C", "O", "H", "H", "N", "H", "H", "C", "C", "H", "H", "H", "C"],
 "positions": [[2.424, -1.562, -0.033], [2.502, 0.822, -0.009], [0.591, -0.138, 1.052], [1.911, -0.189, 0.298], [1.781, -2.001, -0.799], [0.585, 2.09, -0.851], [-2.711, 0.904, -0.783], [-2.308, -1.075, -1.428], [-0.115, 1.182, 0.955], [-0.044, -0.942, 0.674], [-0.534, 1.863, 2.022], [-0.728, 0.644, -1.315], [-1.102, 2.492, -0.439], [-1.073, 2.794, 1.916], [-0.495, -2.795, -2.082], [-0.333, 1.515, 3.026], [-3.332, -1.399, -1.353], [-1.976, 0.192, -1.142], [-1.315, -2.021, -1.811], [3.444, -1.5, -0.399], [2.372, -2.212, 0.84], [0.802, -0.377, 2.097], [-0.341, 1.709, -0.433]]}

Bonds of each atom but hydrogen, with their lengths:
C1: C4 1.503, H5 1.092, H20 1.085, H21 1.090
O2: C4 1.211
C3: C4 1.521, C9 1.500, H10 1.092, H22 1.093
C4: C1 1.503, O2 1.211, C3 1.521
C8: H17 1.077, C18 1.341, C19 1.424
C9: C3 1.500, C11 1.333, C23 1.502
C11: C9 1.333, H14 1.081, H16 1.081
O12: C18 1.339, C23 1.436
N15: C19 1.160
C18: H7 1.084, C8 1.341, O12 1.339
C19: C8 1.424, N15 1.160
C23: H6 1.085, C9 1.502, O12 1.436, H13 1.092

Double bonds: O2=C4, C8=C18, C9=C11
Triple bond: N15#C19

C18=C8 Z: O12 and C19 on the same side

SMILES: C=C(CO/C=C\C#N)CC(C)=O

Atoms in the order of the SMILES: C11, C9, C23, O12, C18, C8, C19, N15, C3, C4, C1, O2